# Geometry (computed, isolated molecules, Å, at the energy minimum)

## C=C[C@H]1CCCC[C@@H]1OC(C)=O, C10H16O2

Rotational constants (GHz): 1.405, 0.688, 0.528

28
C=C[C@H]1CCCC[C@@H]1OC(C)=O
C 0.781 -2.674 -2.530
H 0.667 -3.399 -1.727
C 1.458 -0.618 1.106
H 0.798 -2.402 2.008
C 0.036 1.356 1.685
H 2.316 -0.054 0.755
H -0.900 2.954 -0.398
H -0.652 -0.649 1.299
C -0.181 0.287 -0.554
C 1.639 -1.816 1.660
H 0.830 2.019 1.327
H -0.111 -2.722 -3.150
C 0.920 -1.303 -1.939
H 0.233 1.169 2.741
O 1.887 -0.594 -2.052
H -1.336 2.983 2.031
H -2.308 0.241 -0.392
H -1.711 1.090 -1.813
H 1.662 -2.905 -3.117
C -1.539 0.931 -0.748
H -2.610 2.688 -0.108
C -1.317 2.032 1.498
H 2.626 -2.238 1.782
H -2.097 1.404 1.939
H 0.603 0.913 -0.984
C 0.121 0.029 0.920
O -0.194 -0.968 -1.261
C -1.622 2.246 0.020

## C=C[C@H]1CCCC[C@H]1c1ccccc1, C14H18

Rotational constants (GHz): 1.275, 0.459, 0.414

32
C=C[C@H]1CCCC[C@H]1c1ccccc1
C 0.717 0.311 -0.068
H -1.388 -2.625 1.296
H 1.562 0.754 -3.396
H 1.750 0.456 0.269
H -2.403 2.542 3.729
C -0.170 0.959 0.966
H -0.382 0.785 -1.875
H -3.211 2.414 1.394
H 0.502 -1.430 -2.949
H 0.770 2.010 -1.387
C 0.619 0.932 -1.461
H 1.251 0.653 2.541
C -1.783 2.099 2.963
H 0.705 -1.617 0.880
C 1.464 -1.204 -2.482
H 1.373 -2.912 -1.156
C 0.508 -1.224 -0.122
C 1.529 -1.834 -1.095
C -0.525 1.598 3.281
C 1.643 0.309 -2.404
H -0.160 1.653 4.297
C -0.895 -1.608 -0.483
H -1.807 1.415 -0.352
H 2.230 -1.644 -3.123
C -1.706 -2.305 0.311
C 0.269 1.036 2.289
C -1.435 1.463 0.662
C -2.234 2.028 1.651
H 2.649 0.532 -2.036
H -2.708 -2.567 0.002
H 2.531 -1.676 -0.683
H -1.263 -1.304 -1.458

## C=C[C@H]1CCCC[C@@H]1c1ccccc1, C14H18

Rotational constants (GHz): 1.163, 0.479, 0.399

32
C=C[C@H]1CCCC[C@@H]1c1ccccc1
H -1.723 2.070 0.367
H -3.867 0.930 0.355
C -0.628 0.663 -0.923
H 2.615 -0.170 -0.005
C -0.419 -2.461 3.126
H -0.027 2.639 -1.517
H 1.310 1.980 -3.494
H 0.827 0.305 -3.287
H 1.612 -0.988 -1.189
C -0.207 -1.891 0.793
C -1.842 1.145 -0.192
H 3.079 0.659 -2.315
C 0.193 -0.594 1.121
H 0.054 -0.886 4.505
H -0.876 -0.283 -1.418
C -0.214 1.673 -1.998
H 0.585 0.751 2.740
C 0.541 0.408 0.048
H 2.452 1.944 -1.295
C -0.511 -2.816 1.784
C -3.023 0.530 -0.188
H -3.172 -0.398 -0.726
C 2.190 0.998 -1.780
C 1.038 1.233 -2.747
H -0.821 -3.815 1.509
C 1.800 -0.019 -0.715
C -0.021 -1.174 3.466
H -0.655 -3.180 3.897
C 0.280 -0.251 2.468
H -0.284 -2.184 -0.247
H 0.759 1.361 0.546
H -1.045 1.821 -2.689

## CC(=O)[C@H]1CCCC[C@H]1C(=O)O, C9H14O3

Rotational constants (GHz): 1.206, 0.893, 0.654

26
CC(=O)[C@H]1CCCC[C@H]1C(=O)O
H -0.748 -1.655 2.918
H 3.292 1.397 -0.978
H 0.928 -2.156 3.256
H 1.144 -1.291 -1.370
H -0.943 -1.590 -0.223
C 0.302 -1.475 2.688
O 2.586 0.897 -1.407
C 1.791 0.445 -0.417
H -1.513 1.961 -2.236
H -0.248 2.230 -1.051
H -0.412 1.011 1.262
H 0.532 0.653 -2.815
C 0.662 -0.411 -0.941
C -0.139 0.314 -2.028
H -2.416 1.834 0.086
H -0.828 -0.408 -2.475
H 0.527 -0.444 2.961
H -1.761 -0.079 1.532
O 1.380 -2.474 0.825
C -0.245 -0.861 0.208
C -0.936 1.476 -1.448
H -2.592 0.302 -0.752
O 2.003 0.704 0.741
C -1.073 0.294 0.773
C 0.565 -1.669 1.222
C -1.857 0.996 -0.332

## CC(=O)[C@H]1CCCC[C@H]1C(C)(C)C, C12H22O

Rotational constants (GHz): 0.983, 0.735, 0.548

35
CC(=O)[C@H]1CCCC[C@H]1C(C)(C)C
H -2.251 2.179 0.964
O 1.049 -1.487 -1.612
H 3.689 1.336 -0.308
H 2.239 0.774 1.595
H 0.291 0.765 -1.895
C -2.518 1.492 0.159
H 2.808 0.230 -1.352
H -1.546 -1.626 -0.957
H 2.968 -0.687 0.951
H -3.076 -0.679 1.556
C -1.653 0.228 0.205
H 1.708 -3.066 0.985
C 0.295 1.421 -1.026
H 0.560 -0.899 1.532
C 1.698 1.993 -0.832
H -0.012 -3.213 0.678
C 2.706 0.901 -0.498
H 1.676 2.724 -0.017
C 0.950 -3.015 0.202
C 0.840 -0.478 0.565
C -0.158 0.646 0.215
H -1.783 -0.182 -1.933
H 2.008 2.529 -1.730
H -0.073 1.343 1.062
C 0.933 -1.638 -0.414
H -3.569 1.227 0.277
H -3.113 -0.829 -0.972
H -1.700 0.064 2.376
C -1.999 -0.514 1.498
H -1.517 -1.490 1.554
C 2.257 0.112 0.725
H -0.397 2.239 -1.223
H 1.145 -3.764 -0.559
H -2.418 2.020 -0.787
C -2.036 -0.654 -0.985

## CC(=O)[C@H]1CCCC[C@@H]1CN, C9H17NO

Rotational constants (GHz): 1.509, 0.929, 0.670

28
CC(=O)[C@H]1CCCC[C@@H]1CN
C -2.244 1.540 -1.371
C -0.345 -1.284 -1.172
H -1.319 -0.143 0.382
N 0.031 2.591 0.857
C 0.793 0.259 0.487
H -2.372 2.268 -2.167
H -0.700 -2.727 0.387
O 0.054 1.582 -1.998
H -2.877 0.670 -1.554
C 0.608 1.402 1.479
C -0.482 -0.015 -0.314
H 1.572 1.589 1.968
C 0.074 -2.494 -0.351
H 0.516 -1.197 2.039
H 2.194 -0.768 1.758
H -0.070 3.330 1.540
H 1.569 0.536 -0.234
C 1.386 -2.211 0.366
H -0.085 1.073 2.258
H 0.170 -3.366 -0.999
C -0.805 1.116 -1.278
H -2.538 1.973 -0.416
H 0.636 2.939 0.124
H 0.409 -1.088 -1.939
C 1.249 -0.982 1.254
H 2.171 -2.041 -0.376
H -1.286 -1.479 -1.692
H 1.692 -3.072 0.963